Tautomers, computed (isolated molecules, 298.15 K, ±0.3 to 0.7 kcal/mol)

tautomer A: tautomer B, ΔH (A to B) (kcal/mol), ΔG (A to B) (kcal/mol)
O=C(S)C1CO1: OC(=S)C1CO1, 5.1, 5.5
O=C(S)C1CO1: OC(S)=C1CO1, 28.7, 28.0
CC(=O)c1ccnc(O)n1: C=C(O)c1ccnc(=O)[nH]1, 14.3, 14.5
CC(=O)c1ccnc(O)n1: CC(=O)c1ccnc(=O)[nH]1, 2.8, 2.6
CC(=O)c1ccnc(O)n1: C=C(O)c1ccnc(O)n1, 6.9, 7.8
CC(=O)c1ccnc(O)n1: CC(=O)c1cc[nH]c(=O)n1, 2.6, 2.3
[N-]=[N+]=NC(=O)CCCl: [N-]=[N+]=NC(O)=CCCl, 19.7, 19.9
C=CC=C(C(=O)C(F)F)C(C)(C)C: C=CC=C(C(O)=C(F)F)C(C)(C)C, 16.7, 16.7
CCCC(=O)Nc1cccc(S)c1: CCCC(=O)N=C1C=C(S)C=CC1, 29.9, 29.6
CCCC(=O)Nc1cccc(S)c1: CCCC(=O)NC1=CC(=S)CC=C1, 22.8, 22.7
CCCC(=O)Nc1cccc(S)c1: CCCC(=O)N=C1C=CC=C(S)C1, 29.8, 29.2
CCCC(=O)Nc1cccc(S)c1: CCC=C(O)N=C1C=CCC(=S)C1, 49.2, 49.2
CC(=O)NCCC(C)Cc1ccccc1: C=C(O)NCCC(C)Cc1ccccc1, 26.9, 27.3
CC(=O)NCCC(C)Cc1ccccc1: CC(O)=NCCC(C)Cc1ccccc1, 15.1, 14.8